## Conformers (computed, gas phase, atoms numbered as in the SMILES, hydrogens last, ±0.004 eV)

### N#C/C=C/C(=O)C[C@@H]1CO1

conformer: shape, ΔE (eV)
1: C3-C4-C5-O6 5°; C4-C5-C7-C8 -63°; C5-C7-C8-C9 146°, 0.000
2: C3-C4-C5-O6 -170°; C4-C5-C7-C8 -83°; C5-C7-C8-C9 155°, 0.000
3: C3-C4-C5-O6 2°; C4-C5-C7-C8 -180°; C5-C7-C8-C9 -95°, 0.022
4: C3-C4-C5-O6 -7°; C4-C5-C7-C8 83°; C5-C7-C8-C9 34°, 0.024
5: C3-C4-C5-O6 165°; C4-C5-C7-C8 92°; C5-C7-C8-C9 23°, 0.043

### N#C/C=C\C(=O)C[C@@H]1CO1

1: C3-C4-C5-O6 171°; C4-C5-C7-C8 -82°; C5-C7-C8-C9 133°, 0.000
2: C3-C4-C5-O6 170°; C4-C5-C7-C8 87°; C5-C7-C8-C9 45°, 0.003
3: C3-C4-C5-O6 -179°; C4-C5-C7-C8 179°; C5-C7-C8-C9 -96°, 0.032
4: C3-C4-C5-O6 8°; C4-C5-C7-C8 -64°; C5-C7-C8-C9 147°, 0.042